Vibrations (calculated, gas phase, harmonic)

**FCCCCCl, C4H8ClF**

Harmonic vibrations (cm^-1): 51, 107, 152, 245, 268, 412, 529, 682, 773, 834, 929, 950, 1028, 1090, 1106, 1120, 1206, 1234, 1283, 1314, 1342, 1354, 1421, 1429, 1480, 1494, 1496, 1523, 3037, 3045, 3056, 3078, 3090, 3101, 3115, 3152
Zero-point energy: 308.2 kJ/mol
Entropy at 298.15 K (vibrations below 60 cm^-1 counted as 60): 354.9 J/(mol K)
Rotational constants (GHz): 8.627, 1.044, 0.973

**COC(=O)c1nc2ccc(S(C)(=O)=O)cc2[nH]1, C10H10N2O4S**

Harmonic vibrations (cm^-1): 34, 41, 76, 86, 100, 148, 158, 170, 212, 222, 241, 285, 290, 319, 358, 363, 390, 436, 445, 502, 540, 554, 560, 623, 631, 656, 710, 772, 786, 800, 805, 843, 856, 899, 942, 973, 975, 978, 981, 1036, 1085, 1144, 1169, 1185, 1185, 1224, 1248, 1285, 1305, 1343, 1351, 1372, 1385, 1458, 1459, 1462, 1470, 1485, 1498, 1506, 1519, 1570, 1618, 1666, 1771, 3060, 3071, 3155, 3165, 3176, 3192, 3203, 3211, 3219, 3653
Zero-point energy: 524.3 kJ/mol
Entropy at 298.15 K (vibrations below 60 cm^-1 counted as 60): 522.5 J/(mol K)
Rotational constants (GHz): 1.559, 0.171, 0.160